Geometry (calculated, isolated molecules, Å, at the energy minimum)

18
C5H10O2S
H -2.809 1.475 -0.350
H 2.588 -0.802 -0.573
O 1.209 1.490 -1.203
H -3.286 -0.108 0.340
S -1.244 -1.633 1.645
C 1.559 0.966 0.067
C 0.511 -1.303 -0.477
H 0.816 1.253 0.818
O -1.337 0.108 -0.331
H 0.286 1.272 -1.352
H 1.951 -0.882 1.070
H 0.370 -1.076 -1.534
C -2.509 0.651 0.286
H 2.499 1.439 0.344
C 1.735 -0.544 0.055
H 0.673 -2.372 -0.366
C -0.735 -0.927 0.269
H -2.276 0.994 1.292

Structure: COC(=S)CCCO

11
C3H5ClOS
H 1.229 -2.212 -0.794
S -1.877 -0.165 0.743
H 0.036 -2.271 0.542
C 0.047 1.774 0.383
H -0.709 2.368 0.879
C -0.400 0.342 0.288
H -0.509 -1.914 -1.106
H 0.999 1.836 0.904
C 0.309 -1.799 -0.399
O 0.580 -0.410 -0.192
Cl 0.295 2.452 -1.248

Structure: COC(=S)CCl

21
C9H9ClOS
C 0.062 0.997 1.617
C -0.313 -3.018 -1.556
C 1.402 2.082 -0.564
C 1.217 1.741 1.822
C -0.437 0.789 0.332
H 0.481 -3.290 -0.865
H 1.602 1.906 2.817
S -1.431 -2.625 1.146
C -1.296 -1.504 -0.029
H -2.197 0.267 -0.774
H 1.931 2.510 -1.403
O -0.805 -1.711 -1.247
C 1.877 2.278 0.725
C 0.246 1.334 -0.753
H -0.127 1.173 -1.755
H -2.340 0.039 0.980
H -0.455 0.568 2.465
C -1.674 -0.052 0.128
Cl 3.314 3.214 0.968
H -1.116 -3.748 -1.482
H 0.059 -2.948 -2.572

Structure: COC(=S)Cc1ccc(Cl)cc1